**Vibrations, calculated (gas phase, harmonic)**

**CC(C)(CC(=O)c1ccccc1)[C@@H](O[C@H]1CNCN1)C(=O)O, C16H22N2O4**

Frequencies (harmonic, cm-1): 14, 27, 29, 46, 72, 87, 113, 122, 144, 152, 160, 182, 206, 223, 250, 262, 273, 283, 318, 338, 340, 374, 392, 407, 418, 438, 455, 486, 553, 574, 588, 591, 624, 626, 639, 678, 701, 730, 754, 764, 814, 837, 852, 863, 885, 906, 913, 924, 943, 956, 960, 962, 981, 998, 1002, 1013, 1018, 1022, 1030, 1046, 1051, 1086, 1097, 1104, 1120, 1140, 1154, 1161, 1174, 1196, 1203, 1213, 1232, 1247, 1255, 1272, 1296, 1304, 1330, 1332, 1336, 1350, 1352, 1381, 1390, 1395, 1402, 1413, 1422, 1448, 1451, 1461, 1483, 1495, 1500, 1507, 1512, 1525, 1529, 1551, 1630, 1648, 1737, 1814, 2956, 2985, 3020, 3030, 3039, 3066, 3090, 3095, 3102, 3110, 3113, 3123, 3131, 3140, 3182, 3192, 3202, 3211, 3214, 3569, 3611, 3612
Zero-point energy: 974 kJ/mol
Entropy at 298.15 K (vibrations below 60 cm^-1 counted as 60): 620.9 J/(mol K)
Rotational constants (GHz): 0.649, 0.141, 0.137

**CCCOC(=O)CN(C)C, C7H15NO2**

Frequencies (harmonic, cm-1): 24, 56, 74, 119, 133, 179, 191, 228, 241, 257, 306, 339, 380, 411, 454, 491, 582, 732, 774, 856, 894, 922, 937, 980, 991, 1078, 1090, 1109, 1124, 1138, 1182, 1189, 1200, 1229, 1281, 1314, 1339, 1365, 1381, 1394, 1419, 1429, 1442, 1450, 1476, 1488, 1488, 1499, 1504, 1517, 1519, 1521, 1535, 1792, 3000, 3003, 3042, 3042, 3045, 3058, 3077, 3078, 3086, 3088, 3111, 3111, 3113, 3118, 3130
Zero-point energy: 581 kJ/mol
Entropy at 298.15 K (vibrations below 60 cm^-1 counted as 60): 453.9 J/(mol K)
Rotational constants (GHz): 3.347, 0.552, 0.534